## Geometry and vibrations, calculated (gas phase, Å, at the energy minimum)

### COCC[C@](N)(O)[C@H]1CO1, C6H13NO3

23
COCC[C@](N)(O)[C@H]1CO1 C6H13NO3
C 1.8404 2.2129 -0.8363
O 0.8912 1.6077 0.0146
C -0.3238 1.3309 -0.6632
C -1.2840 0.6356 0.2793
C -0.7847 -0.7015 0.8305
N -1.8485 -1.3255 1.5720
O 0.3365 -0.5065 1.6805
C -0.4524 -1.6473 -0.3111
C 0.9174 -2.0369 -0.6314
O 0.0465 -2.9220 0.0801
H 1.4671 3.1677 -1.2155
H 2.0748 1.5635 -1.6844
H 2.7397 2.3841 -0.2528
H -0.1145 0.7049 -1.5385
H -0.7625 2.2682 -1.0213
H -1.5027 1.2879 1.1267
H -2.2191 0.4581 -0.2521
H -2.0357 -0.7759 2.4015
H -1.5253 -2.2336 1.8851
H 0.8628 0.2092 1.3012
H -1.2062 -1.6933 -1.0912
H 1.1582 -2.3528 -1.6387
H 1.7246 -1.6353 -0.0349

Frequencies (harmonic, cm-1): 42, 80, 94, 160, 184, 236, 267, 270, 286, 326, 359, 383, 455, 503, 566, 584, 613, 744, 840, 866, 904, 919, 951, 965, 1022, 1067, 1085, 1106, 1142, 1162, 1170, 1175, 1184, 1203, 1232, 1258, 1286, 1304, 1347, 1374, 1426, 1447, 1452, 1476, 1485, 1501, 1513, 1523, 1530, 1666, 2992, 3005, 3029, 3056, 3065, 3108, 3116, 3128, 3147, 3218, 3493, 3577, 3724
Zero-point energy: 124.9 kcal/mol
Entropy at 298.15 K (vibrations below 60 cm^-1 counted as 60): 427.5 J/(mol K)
Rotational constants (GHz): 1.998, 0.953, 0.788

### COCC[C@](N)(O)[C@@H]1CO1, C6H13NO3

23
COCC[C@](N)(O)[C@@H]1CO1 C6H13NO3
C -1.7601 0.3787 -2.9426
O -1.3934 0.0414 -1.6248
C -0.2032 -0.7257 -1.6071
C 0.1943 -1.0237 -0.1776
C 0.5759 0.2064 0.6386
N -0.5872 0.9672 0.9893
O 1.5268 0.9244 -0.1648
C 1.2965 -0.2184 1.8993
C 0.6214 -0.3703 3.1819
O 1.4100 0.7985 2.8997
H -2.6748 0.9616 -2.8892
H -0.9792 0.9719 -3.4271
H -1.9400 -0.5194 -3.5410
H -0.3690 -1.6670 -2.1441
H 0.5964 -0.1778 -2.1130
H -0.6171 -1.5384 0.3355
H 1.0562 -1.6930 -0.2123
H -0.3256 1.7981 1.5029
H -1.1025 1.2119 0.1553
H 1.8520 1.6551 0.3682
H 2.2164 -0.7641 1.7188
H 1.0494 -1.0263 3.9282
H -0.4432 -0.1912 3.2258

Frequencies (harmonic, cm-1): 48, 81, 90, 127, 198, 228, 261, 292, 310, 317, 337, 375, 448, 468, 507, 542, 642, 764, 824, 852, 865, 916, 952, 980, 994, 1046, 1084, 1109, 1140, 1164, 1170, 1183, 1190, 1206, 1213, 1266, 1280, 1287, 1350, 1368, 1419, 1429, 1465, 1480, 1482, 1500, 1512, 1522, 1528, 1641, 2993, 3000, 3049, 3055, 3058, 3114, 3124, 3142, 3142, 3230, 3513, 3613, 3815
Zero-point energy: 124.8 kcal/mol
Entropy at 298.15 K (vibrations below 60 cm^-1 counted as 60): 430.5 J/(mol K)
Rotational constants (GHz): 3.199, 0.677, 0.671